Calculated positions (Å) and forces (eV/Å, ±0.009), one bond to hydrogen stretched or pressed. Atoms in the order of the SMILES, hydrogens last

molecule                         bond    relaxed length (Å)  length (Å)  force on H, away from its neighbour (eV/Å)  energy above the relaxed shape (eV)
C[S@](=O)/C=C/[C@@H](C=O)C(N)=O  C5–H16  1.088               1.001       3.773                                       0.150

C[S@](=O)/C=C/[C@@H](C=O)C(N)=O

atom x y z Fx Fy Fz
C1 0.365 -3.177 -1.447 -0.006 -0.028 -0.023
S2 -1.106 -2.317 -0.871 0.003 0.035 -0.017
O3 -1.770 -1.748 -2.067 0.008 0.003 0.022
C4 -0.229 -0.992 -0.079 0.072 -0.088 0.131
C5 -0.411 0.241 -0.532 2.120 -0.429 2.820
C6 0.215 1.491 0.042 0.020 0.007 0.092
C7 -0.865 2.557 0.057 0.037 -0.048 -0.026
O8 -1.279 3.154 1.021 -0.011 0.015 0.019
C9 0.998 1.200 1.319 -0.030 0.035 -0.038
N10 0.456 1.616 2.480 -0.002 0.015 0.037
O11 2.036 0.567 1.247 0.026 -0.027 0.006
H12 0.916 -2.508 -2.105 0.000 0.005 -0.003
H13 0.024 -4.057 -1.988 0.003 0.016 0.013
H14 0.968 -3.471 -0.591 0.010 -0.004 0.015
H15 0.396 -1.254 0.766 -0.008 -0.005 -0.016
H16 -1.007 0.356 -1.328 -2.240 0.484 -2.998
H17 0.954 1.836 -0.691 0.013 0.011 -0.014
H18 -1.289 2.756 -0.942 -0.016 0.012 -0.004
H19 -0.310 2.271 2.467 0.014 -0.015 0.000
H20 0.994 1.468 3.315 -0.012 0.003 -0.018